**Proton affinities, computed (isolated molecules, 298.15 K, ±0.02 eV)**

**CCC(C)(C)C(N)=O**

ion formed	atom	proton affinity (eV)
CCC(C)(C)C(N)=[OH+]	O	9.252

**OC=CO**

ion formed	atom	proton affinity (eV)
OC=C[OH2+]	O	7.532

**O=CN(CS)CCCO**

ion formed	atom	proton affinity (eV)
OCCCN(C=[OH+])CS	O	9.427

**O=C=NCBr**

ion formed	atom	proton affinity (eV)
O=C=[NH+]CBr	N	7.748
[OH+]=C=NCBr	O	7.230

**COCCC(=O)OC**

ion formed	atom	proton affinity (eV)
COCCC(=[OH+])OC	O	9.190

**NC(O)CC1CCC1**

ion formed	atom	proton affinity (eV)
[NH3+]C(O)CC1CCC1	N	9.485